## Bonds broken and formed (computed, isolated molecules, 298.15 K, bond dissociation enthalpies in kJ/mol, from a machine-learned potential, ±2 kJ/mol)

CCC1CC(C2CC2)CO1 + hydrogen, [H][H] → C1CC(C2CC2)CO1 + ethane, CC: ΔH -21.6 kJ/mol
  broken: C-C in CCC1CC(C2CC2)CO1 356.0, H-H in hydrogen, [H][H] 435.4
  formed: C-H in C1CC(C2CC2)CO1 390.2, C-H in ethane, CC 422.8

CC(=O)NC(O)(O)Cc1ccc(N)cc1 + chloromethane, CCl → methane, C + CC(=O)NC(O)(O)Cc1ccc(N)cc1Cl: ΔH -26.5 kJ/mol
  broken: H-C in CC(=O)NC(O)(O)Cc1ccc(N)cc1 469.7, C-Cl in chloromethane, CCl 349.7
  formed: H-C in methane, C 438.0, C-Cl in CC(=O)NC(O)(O)Cc1ccc(N)cc1Cl 407.9